## Calculated geometry and vibrations (gas phase, Å, at the energy minimum)

### C[C@@H]1N[C@@H](NCO)[C@@H](NC(=O)c2ccccc2S(C)(=O)=O)CO1, C14H21N3O5S

Vibrational wavenumbers, cm⁻¹: 20, 26, 35, 54, 78, 80, 91, 109, 118, 129, 167, 185, 207, 209, 226, 241, 259, 276, 290, 302, 314, 326, 328, 352, 388, 398, 410, 453, 506, 508, 521, 537, 544, 555, 585, 610, 628, 651, 658, 705, 734, 736, 765, 776, 790, 801, 810, 871, 882, 891, 911, 935, 970, 973, 975, 984, 1010, 1039, 1050, 1056, 1062, 1088, 1092, 1117, 1125, 1134, 1143, 1153, 1178, 1181, 1185, 1188, 1203, 1217, 1260, 1270, 1288, 1307, 1316, 1346, 1352, 1354, 1356, 1361, 1375, 1378, 1389, 1406, 1422, 1431, 1460, 1468, 1468, 1476, 1487, 1493, 1502, 1505, 1510, 1521, 1529, 1548, 1614, 1642, 1732, 2982, 3001, 3036, 3052, 3064, 3065, 3073, 3120, 3127, 3133, 3151, 3165, 3186, 3192, 3203, 3212, 3222, 3495, 3536, 3553, 3695
Zero-point energy: 950.6 kJ/mol
Entropy at 298.15 K (vibrations below 60 cm^-1 counted as 60): 647.0 J/(mol K)
Rotational constants (GHz): 0.436, 0.153, 0.128

44
C[C@@H]1N[C@@H](NCO)[C@@H](NC(=O)c2ccccc2S(C)(=O)=O)CO1
C 0.0914 3.0434 -0.9762
N -0.9556 -2.9262 1.0644
O -0.1427 -2.3000 3.7514
O -2.0443 1.6035 -0.5365
C -0.0408 -1.3439 -0.5919
H -1.8391 -3.0598 0.5830
C 2.0183 3.9254 -2.7768
C -0.0109 -3.9102 0.5728
C 1.6447 2.5888 -2.7523
H -2.9333 3.5624 1.1302
H 2.0789 1.8790 -3.4419
C 0.6956 2.1257 -1.8443
C -0.5835 -5.2993 0.6887
H -0.8161 -5.5241 1.7268
H -1.3538 -0.8831 1.0403
N 0.5403 -1.1253 1.7702
H 0.8974 -3.8194 1.1810
C 0.9382 -2.4424 -0.9872
O 0.0480 0.1344 -2.9539
C -2.1004 3.9473 0.5452
H 0.7445 0.4622 0.1180
H 1.7142 5.8670 -1.9072
C 0.1174 -1.0470 3.1464
H -2.4647 4.4060 -0.3691
H -1.4939 -5.3734 0.0941
H -1.5121 4.6328 1.1460
H -0.7076 -2.7766 3.1278
C 0.3689 0.6574 -1.9004
C -0.4995 -1.5360 0.8541
O 0.3422 -3.7118 -0.7890
H 0.1315 -6.0264 0.3130
H -0.9084 -1.4260 -1.2491
H 2.7631 4.2640 -3.4823
C 1.4305 4.8248 -1.8961
N 0.5156 -0.0187 -0.7413
H -0.7657 -0.4038 3.1729
C 0.4625 4.3864 -1.0021
O -0.5248 2.0570 1.3661
H 0.9059 -0.5840 3.7342
H 0.0006 5.0978 -0.3350
H 1.1847 -2.3588 -2.0423
S -1.1660 2.4987 0.1578
H 1.8652 -2.3591 -0.4040
H 1.3636 -1.7085 1.6944

### C[C@@H]1N[C@H](NCO)[C@@H](NC(=O)c2ccccc2S(C)(=O)=O)CO1, C14H21N3O5S

Vibrational wavenumbers, cm⁻¹: 22, 28, 48, 71, 82, 106, 113, 119, 127, 158, 170, 179, 200, 220, 230, 238, 270, 284, 302, 303, 316, 317, 343, 355, 383, 409, 434, 461, 469, 498, 518, 524, 531, 552, 566, 605, 620, 649, 678, 717, 727, 738, 763, 780, 792, 800, 831, 859, 878, 893, 907, 959, 971, 975, 976, 977, 1012, 1060, 1074, 1080, 1092, 1099, 1104, 1113, 1136, 1138, 1142, 1170, 1179, 1184, 1186, 1197, 1219, 1220, 1260, 1276, 1288, 1307, 1315, 1328, 1340, 1351, 1357, 1362, 1376, 1390, 1394, 1417, 1426, 1438, 1462, 1468, 1476, 1479, 1488, 1494, 1499, 1506, 1508, 1516, 1557, 1600, 1612, 1642, 1711, 2958, 2988, 3004, 3015, 3037, 3053, 3065, 3117, 3130, 3134, 3151, 3166, 3187, 3194, 3205, 3214, 3225, 3478, 3548, 3562, 3607
Zero-point energy: 951.8 kJ/mol
Entropy at 298.15 K (vibrations below 60 cm^-1 counted as 60): 637.3 J/(mol K)
Rotational constants (GHz): 0.415, 0.159, 0.125

44
C[C@@H]1N[C@H](NCO)[C@@H](NC(=O)c2ccccc2S(C)(=O)=O)CO1
O -0.4567 2.9629 0.9356
H 1.4297 -2.8199 2.7040
C -2.3216 2.1469 -0.7035
O 2.2768 -0.9585 2.5363
C 3.5802 -2.8855 2.8945
H 0.5264 -3.2841 -1.3118
C -0.2078 0.7087 -1.1748
H 1.9081 -2.6797 -3.0006
H -0.9807 0.0379 0.5783
H -1.3059 0.5406 -3.4887
C 2.3202 -2.3573 2.2588
H 3.6416 -3.9627 2.7611
C 2.1939 -2.3713 -1.9905
H 4.4477 -2.4192 2.4284
H -3.8573 3.4984 1.6120
H -4.8564 2.8564 -2.8374
C 1.1041 -2.0776 0.2099
C 1.0480 -0.5693 0.4875
O -2.1314 1.3347 1.7654
H -4.1310 3.3044 -0.5445
N -0.1666 0.0309 -0.0186
C -1.9447 1.1303 -2.8472
H 3.5912 -2.6482 3.9551
C -2.8239 3.8168 1.5224
H 1.8937 -0.0823 0.0085
N 0.9731 -2.3846 -1.2001
H -2.4176 4.0436 2.5061
H -2.7069 4.6722 0.8640
H 1.1710 0.7093 2.2273
O 2.7978 -1.1114 -1.9744
H 0.2199 -0.7675 2.4698
C -3.9278 2.4352 -2.4812
H 3.1175 -2.2471 0.4204
S -1.8066 2.4874 0.9630
C -1.5239 1.3487 -1.5366
C -3.1385 1.6580 -3.3180
H -3.4474 1.4669 -4.3354
H 2.9509 -3.0690 -1.6206
H 0.2341 -2.5208 0.7068
C 1.1227 -0.3524 1.9964
O 0.7246 0.7905 -1.9671
C -3.5163 2.6847 -1.1782
N 2.2882 -2.6525 0.8465
H 2.1074 -0.4446 -2.1292

### C[C@@H]1N[C@H](NCO)[C@H](NC(=O)c2ccccc2S(C)(=O)=O)CO1, C14H21N3O5S

Vibrational wavenumbers, cm⁻¹: 28, 44, 60, 72, 79, 97, 109, 116, 128, 133, 154, 178, 201, 212, 225, 235, 246, 256, 276, 292, 295, 331, 334, 349, 377, 395, 428, 454, 470, 501, 506, 532, 548, 560, 565, 576, 601, 655, 667, 717, 720, 741, 762, 795, 801, 827, 837, 858, 889, 905, 915, 948, 980, 985, 990, 995, 1016, 1033, 1048, 1057, 1079, 1084, 1094, 1123, 1128, 1141, 1149, 1163, 1175, 1181, 1184, 1184, 1200, 1220, 1270, 1280, 1288, 1297, 1302, 1320, 1337, 1353, 1358, 1358, 1384, 1390, 1396, 1405, 1422, 1438, 1452, 1454, 1466, 1472, 1477, 1494, 1496, 1505, 1506, 1515, 1540, 1557, 1618, 1639, 1719, 2906, 2937, 2987, 2998, 3053, 3054, 3079, 3111, 3117, 3134, 3149, 3162, 3180, 3187, 3198, 3209, 3218, 3506, 3532, 3611, 3794
Zero-point energy: 950.1 kJ/mol
Entropy at 298.15 K (vibrations below 60 cm^-1 counted as 60): 644.2 J/(mol K)
Rotational constants (GHz): 0.352, 0.182, 0.141

44
C[C@@H]1N[C@H](NCO)[C@H](NC(=O)c2ccccc2S(C)(=O)=O)CO1
H 3.3646 -0.1527 0.8353
C 2.3470 1.6345 2.5527
H 3.3381 1.2344 2.8311
H 1.3515 0.6392 -1.1109
H 1.4668 -1.7069 0.9862
C -2.5898 -0.2814 -1.5179
H 1.8210 -1.6986 -1.3160
H -2.6143 -2.6718 -3.3262
H -0.2473 0.6919 1.0393
H -5.6728 0.9819 -0.9184
C -2.9677 -0.0555 0.8416
H 2.7443 2.2277 0.6302
H 1.1882 3.4034 2.8082
C -3.8571 0.2302 -1.7739
H -2.6216 -0.1725 1.8594
H 2.3168 3.0702 4.1359
C -0.7996 -1.0498 0.1317
C 2.5637 -0.9241 -1.5437
C 2.1839 3.0432 3.0572
S -1.5693 -0.6170 -2.9316
H 1.7319 -0.5236 -3.2148
C -2.1286 -0.4317 -0.2041
H 2.9231 3.6972 2.5964
C -1.5924 -2.3661 -3.1195
C 2.3659 0.2386 0.5816
C -4.2415 0.4447 0.5890
O -0.5226 -2.1900 -0.2150
C 1.5075 -0.5277 2.7894
N 2.2804 0.3246 -0.8496
H 3.5458 -1.2720 -1.2227
H -4.8804 0.7224 1.4149
N -0.0038 -0.2752 0.8950
N 2.1439 1.5739 1.1175
O 2.6291 -0.7201 -2.9268
H 2.4957 -0.9070 3.0778
H -0.9518 -2.5734 -3.9750
C 1.3340 -0.6682 1.2838
O 1.3738 0.8259 3.1858
O -0.2269 -0.2120 -2.6002
C -4.6878 0.5870 -0.7171
H 0.7439 -1.0884 3.3233
H -1.2040 -2.8139 -2.2091
O -2.2142 -0.0352 -4.0706
H -4.1675 0.3638 -2.7998

### C[Si](C)(C)[C@@H]1CCCSCC1, C9H20SSi

Vibrational wavenumbers, cm⁻¹: 47, 57, 104, 139, 146, 156, 169, 174, 189, 195, 209, 238, 265, 289, 304, 338, 391, 442, 493, 618, 662, 676, 693, 696, 701, 712, 756, 764, 796, 839, 844, 859, 864, 880, 933, 941, 974, 1026, 1045, 1094, 1125, 1155, 1165, 1218, 1238, 1259, 1286, 1287, 1292, 1295, 1319, 1334, 1353, 1378, 1382, 1399, 1458, 1460, 1461, 1462, 1468, 1471, 1472, 1478, 1484, 1487, 1498, 2996, 3005, 3010, 3017, 3025, 3026, 3026, 3032, 3044, 3047, 3065, 3066, 3096, 3101, 3106, 3107, 3108, 3109, 3110, 3111
Zero-point energy: 715.4 kJ/mol
Entropy at 298.15 K (vibrations below 60 cm^-1 counted as 60): 501.6 J/(mol K)
Rotational constants (GHz): 1.409, 0.476, 0.425

31
C[Si](C)(C)[C@@H]1CCCSCC1
H 0.4065 3.6371 -0.2808
C 1.3127 -0.3366 -0.3524
H 1.3523 -1.3970 -0.0871
C -2.9061 -0.2373 1.0225
H 1.2478 -0.6357 -2.4737
C -0.2661 1.6387 0.1823
H 2.7174 1.1761 -3.1937
H -3.3867 -0.1063 0.0514
Si -1.1842 -0.9435 0.8375
C -1.2971 -2.6421 0.0610
H 0.6208 -1.4995 2.4559
H -0.1539 1.7174 1.2702
H -0.3169 -0.1171 3.0209
S 0.9918 2.4215 -2.2178
H -0.5717 0.1037 -1.2666
C 2.3225 1.1970 -2.1778
H 1.7166 2.5168 0.0301
H -0.9698 -1.7449 3.1708
H -3.5346 -0.9024 1.6169
H -2.8887 0.7335 1.5195
H -1.7484 -2.5889 -0.9311
H 2.8500 -0.8158 -1.7783
H -0.3174 -3.1103 -0.0429
H 3.1086 1.5950 -1.5323
H -1.9145 -3.3038 0.6708
C 1.9395 -0.2096 -1.7431
H 1.9357 0.1712 0.3910
C -0.1398 0.1755 -0.2615
C -0.3866 -1.0865 2.5250
C 0.7363 2.6105 -0.4392
H -1.2760 1.9835 -0.0476